**Deprotonation enthalpies, calculated (isolated molecules, 298.15 K, machine-learned potential, ±0.6 kcal/mol)**

**CC(C)(C)C=CC(=O)CC1CCC1**

| ion formed | atom | deprotonation enthalpy (kcal/mol) |
| --- | --- | --- |
| CC(C)(C)C=CC(=O)[CH-]C1CCC1 | C | 359.6 |

**NC1CN(c2ccccc2)CCO1**

| ion formed | atom | deprotonation enthalpy (kcal/mol) |
| --- | --- | --- |
| [NH-]C1CN(c2ccccc2)CCO1 | N | 380.9 |

**C=CCC(=O)c1cccc(C(F)(F)F)c1**

| ion formed | atom | deprotonation enthalpy (kcal/mol) |
| --- | --- | --- |
| C=C[CH-]C(=O)c1cccc(C(F)(F)F)c1 | C | 340.8 |

**COC(=O)CC(O)C(O)OC(F)(F)F**

| ion formed | atom | deprotonation enthalpy (kcal/mol) |
| --- | --- | --- |
| COC(=O)[CH-]C(O)C(O)OC(F)(F)F | C | 347.6 |

**FC(F)(F)Oc1ccc[nH]1**

| ion formed | atom | deprotonation enthalpy (kcal/mol) |
| --- | --- | --- |
| FC(F)(F)Oc1ccc[n-]1 | N | 343.0 |

**CSc1cc(N)c(C#N)o1**

| ion formed | atom | deprotonation enthalpy (kcal/mol) |
| --- | --- | --- |
| CSc1cc([NH-])c(C#N)o1 | N | 349.6 |

**C#CC1CCCC(S)C1**

| ion formed | atom | deprotonation enthalpy (kcal/mol) |
| --- | --- | --- |
| C#CC1CCCC([S-])C1 | S | 348.5 |
| [C-]#CC1CCCC(S)C1 | C | 374.6 |

**CC(=O)NCCc1cccc(F)c1**

| ion formed | atom | deprotonation enthalpy (kcal/mol) |
| --- | --- | --- |
| CC(=O)[N-]CCc1cccc(F)c1 | N | 355.0 |
| [CH2-]C(=O)NCCc1cccc(F)c1 | C | 370.6 |

**CC(C)(C)C(O)C(=O)OCC=O**

| ion formed | atom | deprotonation enthalpy (kcal/mol) |
| --- | --- | --- |
| CC(C)(C)C(O)C(=O)O[CH-]C=O | C | 350.2 |
| CC(C)(C)C([O-])C(=O)OCC=O | O | 360.2 |
| CC(C)(C)[C-](O)C(=O)OCC=O | C | 362.6 |

**COC(=O)c1cccc(CN)c1OC(C)=O**

| ion formed | atom | deprotonation enthalpy (kcal/mol) |
| --- | --- | --- |
| [CH2-]C(=O)Oc1c(CN)cccc1C(=O)OC | C | 357.8 |
| COC(=O)c1cccc(C[NH-])c1OC(C)=O | N | 381.0 |

**CS(=O)(=O)CNc1ccccc1**

| ion formed | atom | deprotonation enthalpy (kcal/mol) |
| --- | --- | --- |
| CS(=O)(=O)C[N-]c1ccccc1 | N | 348.4 |
| CS(=O)(=O)[CH-]Nc1ccccc1 | C | 359.7 |
| [CH2-]S(=O)(=O)CNc1ccccc1 | C | 360.6 |

**N#CCOC(=O)C(N)CN**

| ion formed | atom | deprotonation enthalpy (kcal/mol) |
| --- | --- | --- |
| N#CCOC(=O)[C-](N)CN | C | 355.8 |
| N#C[CH-]OC(=O)C(N)CN | C | 360.9 |
| N#CCOC(=O)C([NH-])CN | N | 374.4 |
| N#CCOC(=O)C(N)C[NH-] | N | 376.8 |